# Fish of single atoms of C, C15, computed

Start (Å):
C (3.57, 0.07, -0.03); C (2.41, 0.49, 0.18); C (1.28, 1.09, -0.07); C (0.11, 1.69, 0.09); C (-0.79, 1.19, -0.06); C (-1.64, 0.26, 0.04); C (-2.67, -0.55, 0.15); C (-3.50, -1.20, -0.09); C (-3.59, -0.06, -0.06); C (-3.51, 1.31, -0.10); C (-2.75, 0.47, 0.02); C (-0.74, -0.99, -0.12); C (0.25, -1.70, 0.05); C (1.20, -1.02, 0.02); C (2.36, -0.63, -0.01)

Relaxed: C15
Energy released: 54.7 eV, ±2%

* * *

# Heart of single atoms of C, H, N and O, C7H4N4O5

Start (Å):
N (-0.15, 1.42, 0.04); H (0.59, 2.60, 0.13); O (1.76, 3.25, -0.02); C (2.98, 3.11, -0.06); C (4.01, 2.32, -0.01); H (4.32, 0.97, 0.07); O (3.94, -0.21, 0.03); N (3.18, -1.30, -0.02); C (2.21, -2.18, 0.03); O (1.31, -3.11, 0.02); O (0.34, -3.95, 0.00); C (-1.23, -3.11, -0.01); N (-2.24, -2.03, -0.06); H (-3.04, -1.22, -0.00); N (-3.92, -0.31, -0.03); C (-4.32, 1.01, 0.02); O (-4.00, 2.33, -0.05); C (-3.00, 3.17, -0.02); H (-1.75, 3.24, 0.05); C (-0.64, 2.48, 0.02)

Relaxed: C3H2N2O, C3HNO3 and CHNO
Energy released: 648 kcal/mol, ±2%

Relaxed positions (Å):
N (-0.96, 4.62, -1.53); H (0.04, 4.46, -1.50); O (1.14, 2.48, -0.57); C (1.66, 1.64, 0.04); C (2.23, 0.72, 0.80); H (3.04, 0.98, 1.46); O (1.77, -0.57, 0.71); N (2.74, -1.34, -0.01); C (2.56, -2.57, -0.04); O (2.61, -3.72, -0.19); O (-1.39, -4.66, -0.00); C (-0.90, -3.60, 0.12); N (-0.26, -2.58, 0.25); H (-0.65, -1.65, 0.28); N (-1.51, 0.14, 0.17); C (-2.16, 1.07, -0.04); O (-2.93, 2.08, -0.29); C (-2.39, 3.33, 0.12); H (-2.67, 3.67, 1.10); C (-1.60, 3.97, -0.71)

Heated to 2200 K, 1.5 ps at each temperature: C3H2N2O, C2HNO2, CHNO and CO (carbon monoxide)

* * *

# Snake of single atoms of C, Cl and Mg, C2Cl2Mg7

Start (Å):
Mg (-0.03, -0.04, 0.08); Mg (2.42, 2.40, -0.02); Mg (3.76, 1.45, 0.03); Mg (4.67, -0.18, 0.05); C (5.81, -1.67, -0.03); Cl (7.27, -2.37, 0.04); C (8.59, -1.00, -0.03); Cl (9.46, 0.48, 0.01); Mg (10.58, 1.98, 0.03); Mg (12.16, 2.27, -0.01); Mg (13.28, 0.88, 0.05)

Relaxed: C2Cl2Mg7
Energy released: 34.9 eV, ±2%

Relaxed positions (Å):
Mg (2.79, -0.18, -0.14); Mg (2.90, 2.83, -0.48); Mg (3.65, 1.62, 2.21); Mg (5.65, 0.69, 0.18); C (8.26, -1.22, 1.15); Cl (9.37, -2.25, 1.79); C (7.41, -0.46, 0.69); Cl (6.85, 1.97, -1.47); Mg (8.69, 0.64, -0.78); Mg (11.60, 1.45, -0.44); Mg (10.80, -0.91, -2.50)

Heated to 2200 K, 1.5 ps at each temperature: C2Mg2, 2 MgCl and 3 Mg